Heats of reaction, calculated (gas phase, 298.15 K, ±0.019 to 0.04 eV)

reaction	type	heat of reaction (eV)	ΔG (eV)
COP(=O)(OC)OC(C)Cc1ccccc1 + O (water) ⇌ CO (methanol) + COP(=O)(O)OC(C)Cc1ccccc1	hydrolysis of the phosphate	0.097	0.042
COP(=O)(OC)OC(C)Cc1ccccc1 + C (methane) ⇌ CC (ethane) + COP(=O)(OC)OCCc1ccccc1	exchange of groups with methane	0.306	0.259
COP(=O)(OC)OC(C)Cc1ccccc1 + O[N+](=O)[O-] (nitric acid) ⇌ COP(=O)(OC)OC(C)Cc1ccc([N+](=O)[O-])cc1 + O (water)	nitration of the aromatic ring with nitric acid	-1.323	-1.253
COP(=O)(OC)OC(C)Cc1ccccc1 + ClCl (chlorine) ⇌ COP(=O)(OC)OC(C)C(Cl)c1ccccc1 + Cl (hydrogen chloride)	chlorination of a saturated carbon	-1.219	-1.191
COP(=O)(OC)OC(C)Cc1ccccc1 + ClCl (chlorine) ⇌ COP(=O)(OC)OC(C)Cc1ccccc1Cl + Cl (hydrogen chloride)	chlorination of the aromatic ring	-1.289	-1.275
COP(=O)(OC)OC(C)Cc1ccccc1 + O (water) ⇌ CC(O)Cc1ccccc1 + COP(=O)(O)OC	hydrolysis of the phosphate	0.152	0.017
COP(=O)(OC)OC(C)Cc1ccccc1 + ClCl (chlorine) ⇌ COP(=O)(OC)OC(C)Cc1ccc(Cl)cc1 + Cl (hydrogen chloride)	chlorination of the aromatic ring	-1.251	-1.230
COP(=O)(OC)OC(C)Cc1ccccc1 + O[N+](=O)[O-] (nitric acid) ⇌ COP(=O)(OC)OC(C)Cc1ccccc1[N+](=O)[O-] + O (water)	nitration of the aromatic ring with nitric acid	-1.229	-1.149
CSC(C)C + ClCl (chlorine) ⇌ CSC(C)(C)Cl + Cl (hydrogen chloride)	chlorination of a saturated carbon	-1.374	-1.324
CSC(C)C + OO (hydrogen peroxide) ⇌ CC(C)S(C)=O + O (water)	oxidation of the sulfur atom with hydrogen peroxide	-2.279	-2.216
CSC(C)C + C (methane) ⇌ CC (ethane) + CCSC	exchange of groups with methane	0.202	0.160
CSC(C)C + ClCl (chlorine) ⇌ CSC(C)CCl + Cl (hydrogen chloride)	chlorination of a saturated carbon	-1.255	-1.235
CSC(C)CBr + Cl (hydrogen chloride) ⇌ CSC(C)CCl + Br (hydrogen bromide)	exchange of bromine for chlorine	0.102	0.099
CSC(C)CBr + C (methane) ⇌ CCBr (bromoethane) + CCSC	exchange of groups with methane	0.219	0.123
CSC(C)CBr + N (ammonia) ⇌ CSC(C)CN + Br (hydrogen bromide)	exchange of bromine for amino	0.242	0.273
CSC(C)CBr + OO (hydrogen peroxide) ⇌ CC(CBr)S(C)=O + O (water)	oxidation of the sulfur atom with hydrogen peroxide	-2.210	-2.148
CSC(C)CBr + ClCl (chlorine) ⇌ CSC(C)(Cl)CBr + Cl (hydrogen chloride)	chlorination of a saturated carbon	-1.276	-1.219
CSC(C)CBr ⇌ C=C(C)SC + Br (hydrogen bromide)	loss of hydrogen bromide	0.688	0.232
CSC(C)CBr + ClCl (chlorine) ⇌ CC(CBr)SCCl + Cl (hydrogen chloride)	chlorination of a saturated carbon	-1.172	-1.135
CSC(C)CBr + C (methane) ⇌ CC (ethane) + CSCCBr	exchange of groups with methane	0.214	0.164
CSC(C)CC(=O)O + ClCl (chlorine) ⇌ CSC(C)C(Cl)C(=O)O + Cl (hydrogen chloride)	chlorination of a saturated carbon	-1.129	-1.084
CSC(C)CC(=O)O + OO (hydrogen peroxide) ⇌ CC(CC(=O)O)S(C)=O + O (water)	oxidation of the sulfur atom with hydrogen peroxide	-2.261	-2.141
CSC(C)CC(=O)O + CO (methanol) ⇌ COC(=O)CC(C)SC + O (water)	esterification with methanol	-0.213	-0.160
CSC(C)CC(=O)O + ClCl (chlorine) ⇌ CSC(C)(Cl)CC(=O)O + Cl (hydrogen chloride)	chlorination of a saturated carbon	-1.293	-1.222
CSC(C)CC(=O)O + CN (methylamine) ⇌ CNC(=O)CC(C)SC + O (water)	condensation of the acid with methylamine	-0.289	-0.268
CSC(C)CC(=O)O ⇌ CSC(C)C + O=C=O (carbon dioxide)	loss of carbon dioxide	-0.302	-0.760
CSC(C)CC(=O)O + C (methane) ⇌ CCC(=O)O (propionic acid) + CCSC	exchange of groups with methane	0.173	0.062
CSC(C)CC(C)C + C (methane) ⇌ CCC (propane) + CCC(C)SC	exchange of groups with methane	0.194	0.102
CSC(C)CC(C)C + ClCl (chlorine) ⇌ CSC(C)CC(C)(C)Cl + Cl (hydrogen chloride)	chlorination of a saturated carbon	-1.404	-1.361
CSC(C)CC(C)C + C (methane) ⇌ CC (ethane) + CSCCC(C)C	exchange of groups with methane	0.193	0.151
CSC(C)CC(C)C + OO (hydrogen peroxide) ⇌ CC(C)CC(C)S(C)=O + O (water)	oxidation of the sulfur atom with hydrogen peroxide	-2.258	-2.185
CSC(C)CC(C)C + ClCl (chlorine) ⇌ CSC(C)(Cl)CC(C)C + Cl (hydrogen chloride)	chlorination of a saturated carbon	-1.288	-1.239
CSC(C)CC1CC1 + C (methane) ⇌ CC1CC1 (methylcyclopropane) + CSC(C)C	exchange of groups with methane	0.124	0.037
CSC(C)CC1CC1 + [H][H] (hydrogen) ⇌ CCCCC(C)SC	opening of the three-membered ring with hydrogen	-1.554	-1.229
CSC(C)CC1CC1 + ClCl (chlorine) ⇌ CC(CC1CC1)SCCl + Cl (hydrogen chloride)	chlorination of a saturated carbon	-1.213	-1.168
CSC(C)CC1CC1 + [H][H] (hydrogen) ⇌ CSC(C)CC(C)C	opening of the three-membered ring with hydrogen	-1.628	-1.272
CSC(C)CC1CC1 + ClCl (chlorine) ⇌ CSC(C)CC1(Cl)CC1 + Cl (hydrogen chloride)	chlorination of a saturated carbon	-1.320	-1.273
CSC(C)CC1CC1 + OO (hydrogen peroxide) ⇌ CC(CC1CC1)S(C)=O + O (water)	oxidation of the sulfur atom with hydrogen peroxide	-2.292	-2.207
CSC(C)CCN + ClCl (chlorine) ⇌ CSC(C)(Cl)CCN + Cl (hydrogen chloride)	chlorination of a saturated carbon	-1.347	-1.279
CSC(C)CCN + C (methane) ⇌ CCC(C)SC + CN (methylamine)	exchange of groups with methane	0.219	0.119
CSC(C)CCN + C (methane) ⇌ CC (ethane) + CSCCCN	exchange of groups with methane	0.192	0.153
CSC(C)CCN + OO (hydrogen peroxide) ⇌ CC(CCN)S(C)=O + O (water)	oxidation of the sulfur atom with hydrogen peroxide	-2.269	-2.202
CSC(C)CCN + ClCl (chlorine) ⇌ CSC(C)CC(N)Cl + Cl (hydrogen chloride)	chlorination of a saturated carbon	-1.570	-1.539
CSC(C)CCO ⇌ C=CC(C)SC + O (water)	loss of water	0.363	-0.149
CSC(C)CCO + C (methane) ⇌ CCO (ethanol) + CSC(C)C	exchange of groups with methane	0.164	0.036
CSC(C)CCO + OO (hydrogen peroxide) ⇌ CC(CCO)S(C)=O + O (water)	oxidation of the sulfur atom with hydrogen peroxide	-2.383	-2.276
CSC(C)CCO + ClCl (chlorine) ⇌ CSC(C)(Cl)CCO + Cl (hydrogen chloride)	chlorination of a saturated carbon	-1.310	-1.279
CSC(C)CCO ⇌ CSC(C)CC=O + [H][H] (hydrogen)	loss of hydrogen from the alcohol	0.783	0.372
CSC(C)CCO + C (methane) ⇌ CC (ethane) + CSCCCO	exchange of groups with methane	0.184	0.141
CSC(C)CCO + ClCl (chlorine) ⇌ CSC(C)C(Cl)CO + Cl (hydrogen chloride)	chlorination of a saturated carbon	-1.293	-1.283